Weakest bonds of unstable molecules (computed, isolated molecules, 298.15 K, ±2 kJ/mol)

molecule	weakest bond	bond dissociation enthalpy (kJ/mol)
CN(Cc1ccncc1)[N+](=O)[O-]	N-N	195
CC(C)CC(=O)CC(=O)OO	O-O	194
O=[N+]([O-])NC(=S)NC(F)(F)F	N-N	144